# Acidities of CN=C(CO)OC (computed, isolated molecules, 298.15 K, from a machine-learned potential, ±0.4 kcal/mol)

ion formed: atom; deprotonation enthalpy (kcal/mol)
CN=C(C[O-])OC: O; 369.0